**Acidities (calculated, isolated molecules, 298.15 K, from a machine-learned potential, ±0.02 eV)**

C=CCNC(=O)C(N)C(N)=O:

ion formed: atom; deprotonation enthalpy (eV)
C=CC[N-]C(=O)C(N)C(N)=O: N; 15.035
C=CCNC(=O)C(N)C([NH-])=O: N; 15.069
C=CCNC(=O)[C-](N)C(N)=O: C; 15.172
C=CCNC(=O)C([NH-])C(N)=O: N; 16.132

C#CC=CNC(C=C)S(C)(=O)=O:

C#CC=C[N-]C(C=C)S(C)(=O)=O: N; 14.889
C#CC=CN[C-](C=C)S(C)(=O)=O: C; 14.943
C#CC=CNC(C=C)S([CH2-])(=O)=O: C; 15.501
[C-]#CC=CNC(C=C)S(C)(=O)=O: C; 15.723

NC(=O)COC(=O)CC(F)(F)F:

NC(=O)COC(=O)[CH-]C(F)(F)F: C; 14.739
[NH-]C(=O)COC(=O)CC(F)(F)F: N; 15.069
NC(=O)[CH-]OC(=O)CC(F)(F)F: C; 15.578

C=CC(CC(C=C)S(C)=O)c1ccc(Cl)cc1:

C=C[C-](CC(C=C)c1ccc(Cl)cc1)S(C)=O: C; 15.512
C=CC(CC(C=C)S([CH2-])=O)c1ccc(Cl)cc1: C; 15.985

NC(COC(F)(F)F)C1CC1:

[NH-]C(COC(F)(F)F)C1CC1: N; 16.532